Enthalpies of isomers (computed, isolated molecules, 298.15 K, from a machine-learned potential, ±0.2 kcal/mol)

C6H6BrNS:

isomer: enthalpy above the lowest of these (kcal/mol)
- BrC/N=C\c1cccs1: 4.5
- BrC/N=C/c1cccs1: 0.0

C7H14N2O2:

- N[C@@H]1CCCC[C@H]([N+](=O)[O-])C1: 0.7
- N[C@@H]1CCCC[C@@H]([N+](=O)[O-])C1: 0.0